# Conformers, calculated (gas phase, atoms numbered as in the SMILES, hydrogens last, ±0.1 kcal/mol)

## C[C@H]1CC[C@]2(C(F)F)CC[C@@H](N)C[C@H]2NC1

conformer,shape,ΔE (kcal/mol)
1,C4-C5-C6-F7 -63°; C10-C11-N12-H31 60°; C4 on C5 equatorial; C6 on C5 axial; N12 on C11 equatorial; N15 on C14 equatorial,0.00
2,C4-C5-C6-F7 -63°; C10-C11-N12-H31 178°; C4 on C5 equatorial; C6 on C5 axial; N12 on C11 equatorial; N15 on C14 equatorial,0.25
3,C4-C5-C6-F7 56°; C10-C11-N12-H31 65°; C4 on C5 equatorial; C6 on C5 axial; N12 on C11 equatorial; N15 on C14 equatorial,2.02
4,C4-C5-C6-F7 56°; C10-C11-N12-H31 -54°; C4 on C5 equatorial; C6 on C5 axial; N12 on C11 equatorial; N15 on C14 equatorial,2.22
5,C4-C5-C6-F7 75°; C10-C11-N12-H31 -179°; C4 on C5 equatorial; C6 on C5 axial; N12 on C11 equatorial; N15 on C14 equatorial,3.02

## C[C@H]1CC[C@@]2(C(F)F)CC[C@H](N)C[C@H]2NC1

conformer,shape,ΔE (kcal/mol)
1,C4-C5-C6-F7 -66°; C10-C11-N12-H31 179°; C4 on C5 equatorial; C6 on C5 axial; N12 on C11 equatorial; N15 on C14 axial,0.00
2,C4-C5-C6-F7 -66°; C10-C11-N12-H31 56°; C4 on C5 equatorial; C6 on C5 axial; N12 on C11 equatorial; N15 on C14 axial,0.73
3,C4-C5-C6-F7 173°; C10-C11-N12-H31 48°,1.68
4,C4-C5-C6-F7 55°; C10-C11-N12-H31 177°; C4 on C5 equatorial; C6 on C5 axial; N12 on C11 equatorial; N15 on C14 axial,1.84
5,C4-C5-C6-F7 55°; C10-C11-N12-H31 -65°; C4 on C5 equatorial; C6 on C5 axial; N12 on C11 equatorial; N15 on C14 axial,2.31

## C[C@H]1CC[C@]2(/C=N/OC(=O)c3ccn[nH]3)CCC[C@H](C(C)(C)C)[C@H]12

conformer,shape,ΔE (kcal/mol)
1,C4-C5-C6-N7 -125°; C6-N7-O8-C9 157°; N7-O8-C9-O10 -8°; O8-C9-C11-C12 -3°; C18-C19-C20-C21 67°; C4 on C5 equatorial; C6 on C5 axial; C20 on C19 equatorial; C2 on C24 axial,0.00
2,C4-C5-C6-N7 -120°; C6-N7-O8-C9 179°; N7-O8-C9-O10 0°; O8-C9-C11-C12 0°; C18-C19-C20-C21 -176°; C4 on C5 equatorial; C6 on C5 axial; C20 on C19 equatorial; C2 on C24 axial,0.00
3,C4-C5-C6-N7 111°; C6-N7-O8-C9 -159°; N7-O8-C9-O10 7°; O8-C9-C11-C12 3°; C18-C19-C20-C21 -53°; C4 on C5 equatorial; C6 on C5 axial; C20 on C19 equatorial; C2 on C24 axial,0.10
4,C4-C5-C6-N7 -116°; C6-N7-O8-C9 -163°; N7-O8-C9-O10 7°; O8-C9-C11-C12 4°; C18-C19-C20-C21 -52°; C4 on C5 equatorial; C6 on C5 axial; C20 on C19 equatorial; C2 on C24 axial,0.21
5,C4-C5-C6-N7 -129°; C6-N7-O8-C9 115°; N7-O8-C9-O10 -11°; O8-C9-C11-C12 -4°; C18-C19-C20-C21 68°; C4 on C5 equatorial; C6 on C5 axial; C20 on C19 equatorial; C2 on C24 axial,0.49